# Computed bonds broken and formed (gas phase, 298.15 K, bond dissociation enthalpies in kcal/mol, ±0.5 kcal/mol)

C#CCC1CC(=O)N1 + BrBr → O=C1CC(Br)N1 + C#CCBr
Broken: C-C in C#CCC1CC(=O)N1 78.7, Br-Br in BrBr 46.0
Formed: C-Br in O=C1CC(Br)N1 69.6, C-Br in C#CCBr 56.5
ΔH = 124.7 - 126.1 = -1.4 kcal/mol